# Electron affinities of radicals, computed (gas phase, 298.15 K, ±0.02 eV)

radical: anion; electron affinity (eV)
- [C]#Cc1c[nH]c(Cl)n1: [C-]#Cc1c[nH]c(Cl)n1; 3.067
- C#CC1=C[N]C(Cl)=N1: C#Cc1c[n-]c(Cl)n1; 3.161